**Enthalpies of homolysis, computed (isolated molecules, 298.15 K, from a machine-learned potential, ±0.6 kcal/mol)**

**COCOC(=O)c1cccc(C2CC2)c1**

bond,radicals formed,enthalpy of homolysis (kcal/mol)
C-O,[CH3] + [O]COC(=O)c1cccc(C2CC2)c1,82.7
C-O,C[O] + [CH2]OC(=O)c1cccc(C2CC2)c1,88.3
C-O,[CH2]OC + [O]C(=O)c1cccc(C2CC2)c1,89.1
C-O,COC[O] + O=[C]c1cccc(C2CC2)c1,96.7
C-C,COCO[C]=O + [c]1cccc(C2CC2)c1,106.4
C-C,COCOC(=O)c1c[c]ccc1 + [CH]1CC1,112.8
C-H,[CH2]OCOC(=O)c1cccc(C2CC2)c1 + [H],98.0
C-H,CO[CH]OC(=O)c1cccc(C2CC2)c1 + [H],97.6
C-H,COCOC(=O)c1[c]ccc(C2CC2)c1 + [H],114.1
C-H,COCOC(=O)c1c[c]cc(C2CC2)c1 + [H],112.8
C-H,COCOC(=O)c1cc[c]c(C2CC2)c1 + [H],112.4
C-H,COCOC(=O)c1cccc([C]2CC2)c1 + [H],98.0
C-H,COCOC(=O)c1cccc(C2[CH]C2)c1 + [H],109.2
C-H,COCOC(=O)c1[c]c(C2CC2)ccc1 + [H],113.1

**COCOC(=O)c1cccc(C=O)c1**

bond,radicals formed,enthalpy of homolysis (kcal/mol)
C-O,[CH3] + [O]COC(=O)c1cccc(C=O)c1,82.7
C-O,C[O] + [CH2]OC(=O)c1cccc(C=O)c1,88.5
C-O,[CH2]OC + [O]C(=O)c1cccc(C=O)c1,90.1
C-O,COC[O] + O=[C]c1cccc(C=O)c1,97.3
C-C,COCO[C]=O + O=Cc1c[c]ccc1,105.9
C-C,COCOC(=O)c1c[c]ccc1 + [CH]=O,98.5
C-H,[CH2]OCOC(=O)c1cccc(C=O)c1 + [H],98.1
C-H,CO[CH]OC(=O)c1cccc(C=O)c1 + [H],97.8
C-H,COCOC(=O)c1[c]ccc(C=O)c1 + [H],113.9
C-H,COCOC(=O)c1c[c]cc(C=O)c1 + [H],113.2
C-H,COCOC(=O)c1cc[c]c(C=O)c1 + [H],113.5
C-H,COCOC(=O)c1cccc([C]=O)c1 + [H],90.9
C-H,COCOC(=O)c1[c]c(C=O)ccc1 + [H],114.2

**COCOC(=O)c1cccc(CN)c1**

bond,radicals formed,enthalpy of homolysis (kcal/mol)
C-O,[CH3] + NCc1cccc(C(=O)OC[O])c1,82.6
C-O,C[O] + [CH2]OC(=O)c1cccc(CN)c1,88.4
C-O,[CH2]OC + NCc1cccc(C([O])=O)c1,89.2
C-O,COC[O] + NCc1cccc([C]=O)c1,96.7
C-C,COCO[C]=O + NCc1c[c]ccc1,106.4
C-C,COCOC(=O)c1c[c]ccc1 + [CH2]N,95.4
C-N,[CH2]c1cccc(C(=O)OCOC)c1 + [NH2],73.3
C-H,[CH2]OCOC(=O)c1cccc(CN)c1 + [H],98.0
C-H,CO[CH]OC(=O)c1cccc(CN)c1 + [H],97.7
C-H,COCOC(=O)c1[c]ccc(CN)c1 + [H],114.0
C-H,COCOC(=O)c1c[c]cc(CN)c1 + [H],112.8
C-H,COCOC(=O)c1cc[c]c(CN)c1 + [H],112.6
C-H,COCOC(=O)c1cccc([CH]N)c1 + [H],80.1
N-H,COCOC(=O)c1cccc(C[NH])c1 + [H],100.6
C-H,COCOC(=O)c1[c]c(CN)ccc1 + [H],113.6